Geometry (calculated, gas phase, Å, at the energy minimum)

24
C11H11NO
C -2.7768 1.5051 0.6424
H 0.7315 -3.7122 -0.6395
C -1.6627 2.1834 -0.2067
H -0.6381 -1.6820 -0.5055
H -3.6019 1.1950 0.0061
C -0.8772 3.1253 0.5806
H 4.2905 -1.3617 -0.2900
C 2.6017 -2.6790 -0.4769
C 3.2133 -1.4333 -0.3402
C -1.7983 0.3470 0.9367
O 0.3951 0.8271 -0.2589
H 3.1992 -3.5769 -0.5323
H -2.1917 -0.6649 0.9632
C 2.4512 -0.2795 -0.2683
C -1.0011 0.7903 -0.3043
C 1.0607 -0.3640 -0.3327
H -1.3508 0.2865 -1.2092
H -1.9517 2.6521 -1.1436
C 1.2192 -2.7530 -0.5373
C 0.4370 -1.6002 -0.4641
H -3.1552 2.0745 1.4845
H 2.9060 0.6946 -0.1614
H -1.2150 0.5422 1.8352
N -0.2849 3.8834 1.2222
SMILES: N#C[C@@H]1CC[C@@H]1Oc1ccccc1

17
C7H8S2
H -3.5912 1.0989 2.0482
C -3.1277 0.8305 -0.0852
H 0.5097 -0.4157 -1.5380
C -0.9111 0.1089 -0.0163
H 3.5311 1.1516 -0.3239
C 1.4324 -0.6523 0.3265
H -1.9431 0.3445 -1.8933
C 0.3960 -0.3384 -0.4615
C -2.9069 0.8314 1.2615
H 3.0671 -2.0290 0.2365
S 4.0889 0.0737 0.2371
S -1.3139 0.3312 1.6461
C 2.7526 -1.0837 -0.2059
H 2.7188 -1.2108 -1.2858
H -4.0662 1.1143 -0.5344
C -1.9835 0.4162 -0.8166
H 1.3471 -0.5713 1.4048
SMILES: SC/C=C/c1cccs1